Geometry of O=C[C@H]1C=C[C@H](Oc2ccccc2)C=C1, C13H12O2 (calculated, gas phase, Å, at the energy minimum):

27
C13H12O2
H 3.887 0.302 -1.728
C 1.958 -0.800 0.695
H -0.263 0.695 -1.499
H 2.008 -1.095 1.734
H -0.003 -1.370 0.131
C 3.059 -0.750 -0.054
C -3.597 0.119 0.424
C 0.647 0.216 -1.162
O 4.188 -1.805 -3.068
H 4.014 -1.028 0.371
C -1.844 1.445 2.113
O 0.010 0.415 1.151
C 3.049 -0.358 -1.501
C -2.225 -0.107 0.305
H 1.732 0.783 -2.861
C -1.347 0.557 1.157
H -3.580 2.354 2.958
C -4.096 0.998 1.371
H -4.271 -0.400 -0.243
C -3.208 1.662 2.216
H -1.143 1.952 2.760
H 2.453 -2.371 -2.211
H -1.870 -0.789 -0.453
C 0.598 -0.455 0.179
C 1.752 0.276 -1.905
C 3.252 -1.616 -2.334
H -5.159 1.171 1.450

Rotational constants (GHz): 2.092, 0.257, 0.242